Computed enthalpies of isomers of C13H21N6OP (gas phase, 298.15 K, ±1.3 kJ/mol):

isomer: ΔH relative to the lowest isomer listed (kJ/mol)
CP(C)[C@]12CCNC[C@@H]1NCN2CC(=O)c1cnncn1: 24.7
CP(C)[C@]12CCNC[C@H]1NCN2CC(=O)c1cnncn1: 0.0